A relaxed molecule, computed positions (Å). Atoms in the order of the SMILES, hydrogens last

# CC#CCOS(=O)(=O)OC

atom x y z
C1 3.251 -2.097 0.885
C2 2.057 -1.266 0.987
C3 1.065 -0.588 1.072
C4 -0.125 0.237 1.181
O5 -1.106 -0.270 0.235
S6 -2.365 0.645 0.012
O7 -2.759 1.221 1.240
O8 -3.239 -0.117 -0.794
O9 -1.762 1.829 -0.822
C10 -1.382 1.515 -2.179
H11 3.223 -2.904 1.613
H12 3.322 -2.535 -0.109
H13 4.146 -1.504 1.061
H14 0.095 1.276 0.938
H15 -0.560 0.191 2.177
H16 -0.989 2.440 -2.583
H17 -0.617 0.742 -2.179
H18 -2.254 1.186 -2.736

Double bonds: S6=O7, S6=O8
Triple bond: C2#C3

Angles: C1–C2–C3 180°, C2–C3–C4 180°, C3–C4–O5 108°, C4–O5–S6 115°, O5–S6–O7 110°, O5–S6–O8 105°, O5–S6–O9 102°, O7–S6–O8 123°, O7–S6–O9 105°, O8–S6–O9 110°, S6–O9–C10 116°